Computed enthalpies of isomers of C15H16N2O2 (gas phase, 298.15 K, ±0.04 eV):

isomer: enthalpy above the lowest of these (eV)
- CCOc1cncc2cc3c(cc12)CC[C@@H]3C(N)=O: 0.000
- COC(=O)c1cccc(CCCc2cnccn2)c1: 0.600
- O=C(c1ccccc1)[C@@H]1CCCc2onnc2CC1: 2.187